Computed isomers (gas phase, 298.15 K)

**C15H21N5O (±0.3 kcal/mol)**

isomer: enthalpy above the lowest of these (kcal/mol)
- O=C(N[C@H]1CC[C@H]2CCN[C@@]23CCN[C@H]13)c1ccnnc1: 31.2
- O=C(N[C@H]1CC[C@@H]2CCN[C@]23CCN[C@H]13)c1ccnnc1: 7.6
- O=C(N[C@H]1CC[C@H]2CCN[C@]23CCN[C@@H]13)c1ccnnc1: 3.1
- O=C(N[C@H]1CC[C@H]2CCN[C@]23CCN[C@H]13)c1ccnnc1: 0.0

**C12H16O3 (±0.7 kcal/mol)**

- O[C@H]([C@H]1CO1)[C@H](O)CCc1ccccc1: 29.9
- C=CC[C@H](O)[C@H](O)c1ccc(OC)cc1: 28.0
- Cc1ccc([C@H](O)[C@H](O)C[C@H]2CO2)cc1: 27.4
- C=C(C)[C@H](O)[C@H](O)COc1ccccc1: 23.7
- COCCC(=O)C[C@H](O)c1ccccc1: 15.1
- CCC(=O)C[C@H](O)c1ccc(OC)cc1: 10.6
- CCCC(=O)C[C@H](O)Oc1ccccc1: 3.2
- CC(=O)CC[C@H](O)[C@H](O)c1ccccc1: 0.0

**C9H8F3NO (±0.2 kcal/mol)**

- O/C(=C/c1ccncc1)CC(F)(F)F: 1.6
- O/C(=C\c1ccncc1)CC(F)(F)F: 0.0

**C5H12BrN3OS (±0.2 kcal/mol)**

- NN[C@H]1OCSCC[C@]1(N)Br: 2.8
- NN[C@H]1OCSCC[C@@]1(N)Br: 0.0

**C11H12N2O (±0.2 kcal/mol)**

- C/N=C(\CO)Cc1ccc(C#N)cc1: 3.2
- C/N=C(/CO)Cc1ccc(C#N)cc1: 0.0

**C5H6ClNO (±0.18 kcal/mol)**

- N#C[C@H]1C[C@@H](Cl)CO1: 0.8
- N#C[C@H]1C[C@H](Cl)CO1: 0.0

**C9H17N5O2 (±0.3 kcal/mol)**

- CO[C@H]1CCN[C@@H](/N=N/[C@H]2C[C@H]2/C=N\O)N1: 1.0
- CO[C@H]1CCN[C@H](/N=N/[C@H]2C[C@@H]2/C=N/O)N1: 0.0

**C18H27N3O3 (±1 kcal/mol)**

- C#C[C@]1(C=O)C[C@H](NC(=O)[C@H]2CCOC2)C[C@H]2CCCC[C@@]21NN: 72.6
- CCO[C@H](CC[C@H]1CNC[C@]1(OC)OCC)c1ncccc1C#N: 51.5
- NNc1cccc([C@](O)(NC(=O)C2CCCCCC2)C2(O)CC2)c1: 44.5
- NC(=O)c1ccccc1O[C@H](N)[C@@H]1NC[C@H]2CCCC[C@@H]2C[C@H]1O: 0.0